**Interaction energies of S[C@@H]1C=N1 and acetamide, CC(N)=O, S···O, calculated (gas phase, molecules kept rigid in the shapes that they have in contact, zero with the same shapes far apart, from a machine-learned potential, ±0.1 kcal/mol)**

| distance (Å) | energy (kcal/mol) |
| --- | --- |
| 3.02 | -6.7 |
| 3.22 | -9.2 |
| 3.42 | -9.8 |
| 3.62 | -9.5 |
| 3.82 | -8.6 |
| 4.12 | -7.1 |
| 4.42 | -5.7 |
| 4.92 | -3.8 |
| 5.42 | -2.6 |
| 6.42 | -1.3 |
| 7.42 | -0.7 |
| 9.42 | -0.3 |